**Enthalpies of isomers (calculated, gas phase, 298.15 K, machine-learned potential, ±0.3 kcal/mol)**

C12H20N2O4S

isomer: enthalpy above the lowest of these (kcal/mol)
O=C(C[C@@]1(O)CNCOC1)[C@@H]1CNC[C@H]2SCO[C@@H]21: 5.4
O=C(C[C@@]1(O)CNCOC1)[C@H]1CNC[C@@H]2SCO[C@H]21: 1.5
O=C(C[C@@]1(O)CNCOC1)[C@H]1CNC[C@@H]2SCO[C@@H]21: 1.3
O=C(C[C@@]1(O)CNCOC1)[C@@H]1CNC[C@@H]2SCO[C@@H]21: 0.0

C13H18N4O2S

C[C@@H]1CCC[C@@H](S(=O)(=O)Nc2ccc3nn[nH]c3c2)C1: 1.5
C[C@@H]1CCC[C@H](S(=O)(=O)Nc2ccc3nn[nH]c3c2)C1: 0.0